# Snake of single atoms of C and H, C6H6, computed

Start (Å):
H 0.03 -0.01 0.03
C 0.52 0.93 0.01
H 1.58 1.62 0.03
C 2.43 0.81 0.11
H 3.05 -0.15 0.01
C 3.66 -1.07 -0.03
H 4.66 -1.51 -0.07
C 5.47 -0.66 0.08
H 6.07 0.28 -0.07
C 6.85 1.24 0.07
H 7.68 1.32 -0.05
C 8.43 0.56 -0.03

Relaxed: 3 C2H2
Energy released: 634 kcal/mol, ±2%